Conformers (calculated, isolated molecules, atoms numbered as in the SMILES, hydrogens last, from a machine-learned potential, ±0.4 kJ/mol):

c1nnnc2c1CCCCN2:

{"conformer": "1", "shape": "differs in other angles", "relative_energy_kj_per_mol": 0.00}
{"conformer": "2", "shape": "differs in other angles", "relative_energy_kj_per_mol": 4.16}

Cc1ccc(C(=O)Nc2ccc(C=O)cn2)cc1C(N)=O:

{"conformer": "1", "shape": "C4-C5-C6-O7 -155°; C5-C6-N8-C9 -177°; C6-N8-C9-C10 5°; C11-C12-C13-O14 0°; C17-C18-C19-N20 -36°", "relative_energy_kj_per_mol": 0.00}
{"conformer": "2", "shape": "C4-C5-C6-O7 24°; C5-C6-N8-C9 179°; C6-N8-C9-C10 8°; C11-C12-C13-O14 0°; C17-C18-C19-N20 39°", "relative_energy_kj_per_mol": 1.89}
{"conformer": "3", "shape": "C4-C5-C6-O7 161°; C5-C6-N8-C9 178°; C6-N8-C9-C10 -3°; C11-C12-C13-O14 -180°; C17-C18-C19-N20 -35°", "relative_energy_kj_per_mol": 2.90}
{"conformer": "4", "shape": "C4-C5-C6-O7 19°; C5-C6-N8-C9 -179°; C6-N8-C9-C10 5°; C11-C12-C13-O14 -180°; C17-C18-C19-N20 -40°", "relative_energy_kj_per_mol": 4.76}
{"conformer": "5", "shape": "C4-C5-C6-O7 22°; C5-C6-N8-C9 -179°; C6-N8-C9-C10 6°; C11-C12-C13-O14 0°; C17-C18-C19-N20 147°", "relative_energy_kj_per_mol": 5.92}

CN(C=O)C[Si@@](C)(CS(C)(=O)=O)[C@@H](c1noc(O)n1)c1nnn[nH]1:

{"conformer": "1", "shape": "C1-N2-C3-O4 -2°; C1-N2-C5-Si6 -55°; N2-C5-Si6-C7 54°; C5-Si6-C8-S9 49°; Si6-C8-S9-C10 150°; hydrogen bond O18-H···O4 1.69 Å; hydrogen bond N24-H···N15 2.07 Å", "relative_energy_kj_per_mol": 0.00}
{"conformer": "2", "shape": "C1-N2-C3-O4 -173°; C1-N2-C5-Si6 110°; N2-C5-Si6-C7 107°; C5-Si6-C8-S9 49°; Si6-C8-S9-C10 145°; hydrogen bond N24-H···N19 2.20 Å", "relative_energy_kj_per_mol": 16.87}
{"conformer": "3", "shape": "C1-N2-C3-O4 -172°; C1-N2-C5-Si6 89°; N2-C5-Si6-C7 166°; C5-Si6-C8-S9 -60°; Si6-C8-S9-C10 179°; hydrogen bond N24-H···N15 2.11 Å", "relative_energy_kj_per_mol": 26.22}
{"conformer": "4", "shape": "C1-N2-C3-O4 -174°; C1-N2-C5-Si6 81°; N2-C5-Si6-C7 -178°; C5-Si6-C8-S9 -171°; Si6-C8-S9-C10 83°; hydrogen bond N24-H···O4 1.81 Å", "relative_energy_kj_per_mol": 27.50}
{"conformer": "5", "shape": "C1-N2-C3-O4 177°; C1-N2-C5-Si6 98°; N2-C5-Si6-C7 43°; C5-Si6-C8-S9 -140°; Si6-C8-S9-C10 -172°; hydrogen bond N24-H···N15 2.08 Å", "relative_energy_kj_per_mol": 33.57}

CN(C=O)C[Si@@](C)(CS(C)(=O)=O)[C@H](c1noc(O)n1)c1nnn[nH]1:

{"conformer": "1", "shape": "C1-N2-C3-O4 -176°; C1-N2-C5-Si6 -159°; N2-C5-Si6-C7 -90°; C5-Si6-C8-S9 171°; Si6-C8-S9-C10 69°; hydrogen bond N24-H···O11 2.10 Å", "relative_energy_kj_per_mol": 0.00}
{"conformer": "2", "shape": "C1-N2-C3-O4 174°; C1-N2-C5-Si6 -109°; N2-C5-Si6-C7 13°; C5-Si6-C8-S9 -46°; Si6-C8-S9-C10 -160°", "relative_energy_kj_per_mol": 8.30}
{"conformer": "3", "shape": "C1-N2-C3-O4 -179°; C1-N2-C5-Si6 -138°; N2-C5-Si6-C7 143°; C5-Si6-C8-S9 -73°; Si6-C8-S9-C10 167°; hydrogen bond N24-H···N19 2.23 Å", "relative_energy_kj_per_mol": 8.44}
{"conformer": "4", "shape": "C1-N2-C3-O4 175°; C1-N2-C5-Si6 -112°; N2-C5-Si6-C7 13°; C5-Si6-C8-S9 -39°; Si6-C8-S9-C10 -160°", "relative_energy_kj_per_mol": 9.95}
{"conformer": "5", "shape": "C1-N2-C3-O4 -3°; C1-N2-C5-Si6 67°; N2-C5-Si6-C7 -86°; C5-Si6-C8-S9 77°; Si6-C8-S9-C10 -153°", "relative_energy_kj_per_mol": 16.94}